Calculated reaction enthalpies from bond strengths (gas phase, 298.15 K, bond dissociation enthalpies in kcal/mol, from a machine-learned potential, ±0.5 kcal/mol):

C=CCSc1nnco1 + CCl → C=CC + ClCSc1nnco1: ΔH 2.9 kcal/mol
  broken: C-C in C=CCSc1nnco1 96.0, C-Cl in CCl 83.6
  formed: C-C in C=CC 101.1, C-Cl in ClCSc1nnco1 75.6

O=NC([SiH3])CC1CCC1 + Br → BrC1CCC1 + CC([SiH3])N=O: ΔH 2.8 kcal/mol
  broken: C-C in O=NC([SiH3])CC1CCC1 87.5, Br-H in Br 87.2
  formed: C-Br in BrC1CCC1 73.0, C-H in CC([SiH3])N=O 98.9